## Calculated weakest bonds of unstable molecules (gas phase, 298.15 K, ±0.5 kcal/mol)

molecule: weakest bond; bond dissociation enthalpy (kcal/mol)
COOC(=O)CC(=O)OC: O-O; 38.1
C=CCO[N+](=O)[O-]: N-O; 41.5
CCCC=CC(=O)OO: O-O; 46.1
CC(C)(C)N1CCN([N+](=O)[O-])CC1: N-N; 49.0